Molecules heated until they break, 1.5 ps at each temperature, calculated

SMILES	first breaks at (K)	bonds broken	pieces
BC(C)(C)C(C)(C)[Si]1(C(F)(F)OO)O[Si]([SiH3])(C#N)O[Si](NN/N=N/C(C)(C)[SiH3])(C2CC2)O1	2500	C–N, N–N and N–Si	C11H25BF2N3O5Si4, C3H9Si and N2 (nitrogen)
C=CSCPC12CC3CC(C1)CC(PCSC=C)(C3)C2	4000	3 C–C, C–H, 2 C–P and P–H	C10H16P, C3H5PS and C3H5S
O=C(S)C12CC(OP)(C1)C2	4000	4 C–C, C–S and O–P	C4H6, H2P, 2 CO (carbon monoxide) and HS
CC(C)(C)B1NBNB(C(C)(C)/C=C/C=O)N1BC(=O)C#N	3200	2 B–C and C–C	C11H22B4N4O and CO